Distorted molecules, computed positions (Å) and forces (eV/Å, ±0.009). Atoms in the order of the SMILES, hydrogens last

# COCSSCc1ccc(N)cc1

Energy above the relaxed shape: 1.821 eV

Positions:
C1 1.626 -2.007 -3.262
O2 0.974 -1.062 -2.529
C3 1.171 -1.058 -1.115
S4 0.694 -2.567 -0.161
S5 -1.269 -2.564 -0.378
C6 -1.767 -1.648 1.069
C7 -1.297 -0.215 1.248
C8 -0.183 0.132 1.936
C9 0.372 1.294 1.966
C10 -0.145 2.382 1.174
N11 0.395 3.641 1.247
C12 -1.327 2.057 0.376
C13 -1.844 0.789 0.462
H14 1.473 -3.080 -2.795
H15 2.702 -1.702 -3.006
H16 1.457 -1.754 -4.259
H17 2.202 -0.856 -0.837
H18 0.560 -0.205 -0.744
H19 -1.528 -2.254 1.990
H20 -2.886 -1.646 1.154
H21 0.283 -0.646 2.554
H22 1.301 1.640 2.541
H23 0.167 4.168 0.357
H24 1.304 3.715 1.430
H25 -1.659 2.833 -0.285
H26 -2.633 0.583 -0.191

Forces:
C1 3.473 -1.371 3.535
O2 -2.397 1.314 2.313
C3 -0.836 0.766 -0.585
S4 1.258 0.347 -0.563
S5 -1.032 -0.058 -0.443
C6 -1.373 0.254 2.855
C7 -1.128 -0.556 -1.890
C8 0.126 -5.622 2.319
C9 3.080 7.775 -0.390
C10 -1.693 -2.739 -0.060
N11 -4.933 1.212 -3.276
C12 3.000 1.296 1.774
C13 0.204 0.161 -0.150
H14 -0.008 1.795 -1.677
H15 -0.487 -1.276 -0.987
H16 -0.527 -0.585 -1.657
H17 0.451 -0.237 -0.152
H18 0.320 -0.712 -0.258
H19 0.280 0.558 -0.908
H20 0.749 -0.089 -0.756
H21 -0.146 0.102 -0.265
H22 -1.371 -1.284 -0.524
H23 0.443 -0.629 1.754
H24 4.431 0.094 1.054
H25 -0.600 0.012 -0.270
H26 -1.282 -0.529 -0.796

# NCC(F)CN

Energy above the relaxed shape: 1.250 eV

Positions:
N1 2.406 -0.171 -0.207
C2 1.065 0.058 -0.739
C3 0.016 -0.120 0.328
F4 0.250 0.748 1.285
C5 -1.414 0.003 -0.247
N6 -2.333 -0.008 0.825
H7 2.610 0.509 0.521
H8 3.197 -0.011 -0.952
H9 0.939 -0.627 -1.595
H10 0.974 1.153 -1.245
H11 0.180 -1.064 0.660
H12 -1.478 0.999 -0.650
H13 -1.602 -0.694 -0.938
H14 -2.384 -1.054 1.186
H15 -2.198 0.594 1.561

Forces:
N1 2.052 0.380 -1.324
C2 0.798 2.514 -2.260
C3 -0.293 0.198 -4.651
F4 0.053 1.998 2.225
C5 2.528 3.838 3.631
N6 -2.591 -5.775 -0.498
H7 -0.107 -0.114 -0.096
H8 -2.308 -0.410 1.771
H9 -0.289 0.064 0.535
H10 -0.075 -2.100 1.188
H11 0.170 -3.013 1.584
H12 0.060 0.382 -0.805
H13 -0.767 -2.601 -2.506
H14 -0.051 3.152 -0.498
H15 0.821 1.489 1.707

# C=CC[C@H](NC(C)=O)C(=O)O

Energy above the relaxed shape: 4.194 eV

Positions:
C1 2.019 -1.988 1.157
C2 1.836 -1.438 -0.010
C3 1.840 0.046 -0.364
C4 0.501 0.678 -0.883
N5 -0.381 0.250 0.411
C6 -1.620 1.029 0.423
C7 -2.523 0.626 1.672
O8 -2.120 1.921 -0.355
C9 0.016 0.077 -2.015
O10 0.711 -0.532 -2.867
O11 -1.222 0.643 -2.608
H12 2.006 -3.017 1.474
H13 2.240 -1.314 2.074
H14 1.481 -2.115 -0.957
H15 2.400 0.199 -1.252
H16 2.243 0.684 0.566
H17 0.456 1.748 -0.850
H18 -0.283 -0.455 0.980
H19 -2.955 1.641 2.122
H20 -1.971 -0.127 2.294
H21 -3.372 0.250 1.255
H22 -1.468 1.267 -1.983

Forces:
C1 0.831 1.319 3.846
C2 -2.141 -0.618 -4.535
C3 0.698 1.498 1.396
C4 0.962 -2.224 9.151
N5 -4.315 9.849 -7.501
C6 -1.451 -0.315 1.527
C7 2.603 2.972 0.139
O8 3.233 -3.101 1.780
C9 -1.798 -0.790 -10.517
O10 -1.811 0.778 3.398
O11 3.659 -3.507 0.227
H12 -0.160 -0.295 -0.730
H13 -0.240 -0.890 -1.641
H14 1.158 1.535 2.389
H15 1.688 -0.077 -0.377
H16 -0.876 -1.291 -2.230
H17 0.182 0.444 -0.298
H18 0.987 -4.773 3.375
H19 1.570 -2.242 -0.303
H20 -0.903 1.120 -0.037
H21 -2.270 -1.619 -1.118
H22 -1.607 2.228 2.059

# CC(C)(C)c1ccc(CO)cc1

Energy above the relaxed shape: 4.543 eV

Positions:
C1 -2.480 1.398 -0.567
C2 -0.982 1.545 0.047
C3 -0.324 2.437 -1.154
C4 -0.947 2.412 1.342
C5 -0.248 0.195 -0.008
C6 1.106 0.287 0.263
C7 1.937 -0.898 0.483
C8 1.132 -1.998 0.309
C9 1.992 -3.339 0.547
O10 3.106 -3.418 -0.329
C11 -0.124 -2.180 -0.090
C12 -0.729 -0.931 -0.252
H13 -3.009 2.463 -0.632
H14 -2.587 0.908 -1.540
H15 -2.979 0.805 0.254
H16 -0.265 2.006 -2.084
H17 0.715 2.599 -0.766
H18 -0.895 3.402 -1.169
H19 0.144 2.451 1.545
H20 -1.383 1.719 2.109
H21 -1.564 3.177 1.100
H22 1.523 1.220 0.507
H23 2.876 -0.872 0.718
H24 1.355 -4.376 0.351
H25 2.358 -3.518 1.524
H26 2.987 -3.372 -1.214
H27 -0.587 -3.203 -0.085
H28 -1.972 -1.118 -0.552

Forces:
C1 -0.358 1.309 2.865
C2 -1.495 0.845 -5.096
C3 0.481 1.463 4.753
C4 1.848 -6.039 -0.204
C5 2.740 8.104 1.928
C6 3.073 -2.361 1.527
C7 -8.960 3.718 -2.491
C8 5.603 -5.986 1.485
C9 -2.611 -2.121 -2.931
O10 1.745 -0.006 4.983
C11 -1.083 0.731 0.070
C12 -9.723 -8.796 -2.714
H13 1.214 -2.208 0.226
H14 0.406 0.045 0.363
H15 -0.307 0.489 -1.192
H16 -0.203 -1.285 -2.024
H17 -0.683 0.454 -0.804
H18 0.717 -0.745 -0.181
H19 -0.915 1.199 0.251
H20 0.175 1.039 -0.219
H21 -1.106 2.962 0.034
H22 0.532 1.130 0.023
H23 5.156 -0.086 1.313
H24 0.849 2.665 0.408
H25 0.584 0.515 0.994
H26 -1.542 0.317 -3.862
H27 0.361 1.524 -0.376
H28 3.503 1.122 0.875